Computed geometry (isolated molecules, Å, at the energy minimum):

CS/C=C/[C@H](O)CC#N, C6H9NOS:

Rotational constants (GHz): 1.897, 0.715, 0.548

18
CS/C=C/[C@H](O)CC#N
C 2.36 -2.50 0.73
S 1.54 -2.05 -0.81
C 0.27 -1.03 -0.17
C -0.29 -0.03 -0.85
C -1.43 0.77 -0.32
O -2.54 0.76 -1.20
C -1.08 2.25 -0.17
C -0.04 2.45 0.84
N 0.77 2.58 1.65
H 1.66 -3.00 1.40
H 3.15 -3.20 0.47
H 2.79 -1.63 1.22
H -0.08 -1.28 0.82
H 0.08 0.24 -1.84
H -1.72 0.38 0.66
H -2.72 -0.15 -1.44
H -0.73 2.64 -1.13
H -1.97 2.80 0.12

CC(C)/C=C\C(=O)OCc1ccc([N+](=O)[O-])cc1, C13H15NO4:

Rotational constants (GHz): 0.740, 0.174, 0.157

33
CC(C)/C=C\C(=O)OCc1ccc([N+](=O)[O-])cc1
C -1.31 4.06 -0.89
C -0.26 3.04 -1.30
C 0.92 3.72 -2.00
C -0.87 2.02 -2.21
C -0.59 0.71 -2.31
C 0.41 0.01 -1.49
O 1.22 0.51 -0.74
O 0.32 -1.32 -1.70
C 1.25 -2.12 -0.94
C 0.72 -2.38 0.45
C -0.30 -3.32 0.63
C -0.82 -3.56 1.90
C -0.30 -2.85 2.97
N -0.83 -3.10 4.31
O -0.35 -2.48 5.24
O -1.73 -3.93 4.41
C 0.71 -1.91 2.82
C 1.21 -1.68 1.54
H -2.15 3.59 -0.37
H -0.88 4.81 -0.22
H -1.70 4.59 -1.76
H 0.13 2.53 -0.41
H 1.69 2.99 -2.25
H 1.35 4.48 -1.36
H 0.59 4.20 -2.93
H -1.62 2.41 -2.89
H -1.13 0.10 -3.02
H 1.33 -3.05 -1.50
H 2.21 -1.62 -0.90
H -0.69 -3.86 -0.22
H -1.60 -4.28 2.06
H 1.08 -1.38 3.68
H 1.99 -0.93 1.39

CC(=O)O/C=C/C=C/C=C/CCl, C9H11ClO2:

Rotational constants (GHz): 4.726, 0.149, 0.148

23
CC(=O)O/C=C/C=C/C=C/CCl
C 3.34 -3.23 3.07
C 1.98 -3.00 2.48
O 1.02 -3.71 2.59
O 1.98 -1.83 1.77
C 0.80 -1.46 1.17
C 0.76 -0.34 0.44
C -0.45 0.10 -0.21
C -0.52 1.22 -0.97
C -1.74 1.66 -1.61
C -1.81 2.76 -2.38
C -3.06 3.19 -3.05
Cl -3.58 4.81 -2.46
H 3.58 -2.42 3.76
H 4.09 -3.24 2.28
H 3.34 -4.18 3.60
H -0.03 -2.13 1.34
H 1.66 0.25 0.33
H -1.34 -0.50 -0.08
H 0.37 1.82 -1.11
H -2.63 1.06 -1.46
H -0.94 3.38 -2.53
H -3.88 2.51 -2.85
H -2.94 3.30 -4.12

CC(=O)O/C=C/C=C/C=C\CCl, C9H11ClO2:

Rotational constants (GHz): 3.047, 0.170, 0.164

23
CC(=O)O/C=C/C=C/C=C\CCl
C 1.89 1.79 4.72
C 2.12 1.72 3.24
O 3.03 2.21 2.64
O 1.12 1.00 2.64
C 1.19 0.86 1.28
C 0.23 0.20 0.63
C 0.25 0.03 -0.80
C -0.71 -0.62 -1.50
C -0.64 -0.76 -2.94
C -1.55 -1.36 -3.73
C -2.82 -1.98 -3.27
Cl -2.79 -3.76 -3.58
H 0.93 2.25 4.91
H 2.68 2.36 5.18
H 1.86 0.78 5.13
H 2.05 1.31 0.80
H -0.60 -0.22 1.20
H 1.09 0.45 -1.33
H -1.55 -1.04 -0.96
H 0.24 -0.34 -3.41
H -1.36 -1.41 -4.79
H -3.67 -1.61 -3.83
H -3.00 -1.86 -2.21